Conformers (calculated, gas phase, atoms numbered as in the SMILES, hydrogens last, from a machine-learned potential, ±0.4 kJ/mol)

O=CC/C=C\Cl:

{"conformer": "1", "shape": "O1-C2-C3-C4 0°; C2-C3-C4-C5 -179°", "relative_energy_kj_per_mol": 0.0}
{"conformer": "2", "shape": "O1-C2-C3-C4 -125°; C2-C3-C4-C5 -93°", "relative_energy_kj_per_mol": 2.2}
{"conformer": "3", "shape": "O1-C2-C3-C4 -135°; C2-C3-C4-C5 116°", "relative_energy_kj_per_mol": 6.4}

O=CC/C=C/OC(F)(F)F:

{"conformer": "1", "shape": "O1-C2-C3-C4 -2°; C2-C3-C4-C5 -127°; C4-C5-O6-C7 -172°; C5-O6-C7-F8 60°", "relative_energy_kj_per_mol": 0.0}
{"conformer": "2", "shape": "O1-C2-C3-C4 1°; C2-C3-C4-C5 -2°; C4-C5-O6-C7 179°; C5-O6-C7-F8 -60°", "relative_energy_kj_per_mol": 1.9}
{"conformer": "3", "shape": "O1-C2-C3-C4 130°; C2-C3-C4-C5 -115°; C4-C5-O6-C7 180°; C5-O6-C7-F8 59°", "relative_energy_kj_per_mol": 2.4}
{"conformer": "4", "shape": "O1-C2-C3-C4 3°; C2-C3-C4-C5 125°; C4-C5-O6-C7 -1°; C5-O6-C7-F8 -180°", "relative_energy_kj_per_mol": 4.9}
{"conformer": "5", "shape": "O1-C2-C3-C4 -119°; C2-C3-C4-C5 -110°; C4-C5-O6-C7 -3°; C5-O6-C7-F8 -60°", "relative_energy_kj_per_mol": 5.7}